Enthalpies of isomers of C11H17F3N2O2S2 (computed, isolated molecules, 298.15 K, from a machine-learned potential, ±1.3 kJ/mol)

isomer: ΔH relative to the lowest isomer listed (kJ/mol)
- O=C(O)N[C@]12CCCC[C@@H]1NC[C@H]2S[C@H](S)C(F)(F)F: 17.6
- O=C(O)N[C@]12CCCC[C@H]1NC[C@H]2S[C@@H](S)C(F)(F)F: 9.7
- O=C(O)N[C@]12CCCC[C@H]1NC[C@@H]2S[C@@H](S)C(F)(F)F: 0.5
- O=C(O)N[C@]12CCCC[C@H]1NC[C@H]2S[C@H](S)C(F)(F)F: 0.0